Isomers, calculated (isolated molecules, 298.15 K, from a machine-learned potential, ±0.012 eV)

C7H12BNO3

isomer: relative enthalpy (eV)
C#CCC/C(=N/CB(O)O)OC: 0.220
C#CCC/C(=N\CB(O)O)OC: 0.000

C16H24N4O3

O=C(O)[C@@H]1C[C@@H]2C[C@@H](O)C[C@@H](CNc3cccnn3)C[C@@H]2CN1: 0.085
O=C(O)[C@@H]1C[C@@H]2C[C@@H](O)C[C@H](CNc3cccnn3)C[C@H]2CN1: 0.048
O=C(O)[C@@H]1C[C@@H]2C[C@@H](O)C[C@@H](CNc3cccnn3)C[C@H]2CN1: 0.033
O=C(O)[C@@H]1C[C@@H]2C[C@H](O)C[C@H](CNc3cccnn3)C[C@H]2CN1: 0.000